Reaction energies (computed, isolated molecules, 298.15 K, from a machine-learned potential, ±3 kJ/mol):

reaction,ΔH (kJ/mol),Gibbs energy of reaction (kJ/mol)
O=C=NCCl + water (O) ⇌ O=C=NCO + hydrogen chloride (Cl),10,12
O=C=NCCl + chlorine (ClCl) ⇌ O=C=NC(Cl)Cl + hydrogen chloride (Cl),-107,-102
O=C=NCOC(F)(F)F + chlorine (ClCl) ⇌ O=C=NC(Cl)OC(F)(F)F + hydrogen chloride (Cl),-111,-108
O=C=NCOc1ccccc1 + nitric acid (O[N+](=O)[O-]) ⇌ O=C=NCOc1cccc([N+](=O)[O-])c1 + water (O),-125,-119
O=C=NCOc1ccccc1 + nitric acid (O[N+](=O)[O-]) ⇌ O=C=NCOc1ccccc1[N+](=O)[O-] + water (O),-101,-95
O=C=NCOc1ccccc1 + chlorine (ClCl) ⇌ O=C=NC(Cl)Oc1ccccc1 + hydrogen chloride (Cl),-121,-119
O=C=NCOc1ccccc1 + chlorine (ClCl) ⇌ O=C=NCOc1ccccc1Cl + hydrogen chloride (Cl),-114,-112
O=C=NCS + chlorine (ClCl) ⇌ O=C=NC(S)Cl + hydrogen chloride (Cl),-108,-105